Calculated positions (Å), relaxed molecules. Atoms in no particular order

Positions:
H1 0.94 -1.39 0.09
H2 -0.57 -1.05 -1.67
O3 2.03 1.70 -0.12
H4 -0.73 0.42 1.88
O5 0.95 1.18 -1.93
H6 1.03 0.48 1.62
O7 -1.18 0.67 -0.68
C8 -0.99 -0.77 -0.70
H9 -1.97 -1.20 -0.57
C10 -0.03 -1.08 0.46
N11 -0.19 1.25 0.08
N12 1.05 1.36 -0.74
C13 0.07 0.27 1.16
H14 -0.42 -1.85 1.12

SMILES: O=[N+]([O-])N1CCCO1


Positions:
O1 -3.95 0.80 2.11
C2 3.28 0.32 -2.69
H3 -0.83 -1.76 -0.66
C4 -1.88 -0.75 0.92
H5 1.42 -1.95 -1.00
Cl6 -2.52 -2.31 1.52
O7 -0.16 0.18 -0.38
C8 2.88 -0.90 -2.17
C9 1.38 1.38 -1.65
H10 2.84 2.42 -2.82
C11 -2.91 0.68 2.70
O12 -2.75 1.00 3.99
H13 4.18 0.39 -3.29
H14 0.14 -1.49 0.81
H15 0.79 2.26 -1.44
H16 3.45 -1.79 -2.37
H17 -3.60 1.34 4.30
C18 2.53 1.46 -2.42
H19 -2.64 -0.33 0.26
C20 -0.61 -1.05 0.14
H21 -1.09 1.06 1.72
C22 -1.63 0.18 2.09
C23 0.98 0.15 -1.13
H24 -1.01 -0.29 2.85
C25 1.72 -0.99 -1.39

SMILES: O=C(O)C[C@H](Cl)COc1ccccc1


Positions:
H1 1.39 1.79 -2.07
H2 -1.46 -1.87 0.53
H3 -0.32 -1.85 2.81
C4 -0.51 -0.97 2.21
O5 0.37 -1.26 -2.17
O6 0.28 0.16 2.62
O7 -1.92 0.43 -0.39
C8 0.56 1.12 -1.87
H9 -0.35 1.57 -2.28
C10 0.39 0.94 -0.37
H11 1.52 0.46 1.11
O12 1.61 0.46 0.15
C13 -0.82 0.05 -0.06
C14 -1.14 0.17 2.86
C15 -0.61 -1.22 0.73
C16 0.77 -0.19 -2.57
H17 0.14 1.92 0.06
H18 -1.71 0.87 2.27
H19 1.48 -0.92 -4.13
O20 1.43 -0.04 -3.73
H21 -1.41 0.10 3.91
H22 0.30 -1.72 0.38

SMILES: O=C(O)C[C@H](O)C(=O)C[C@@H]1CO1


Positions:
H1 -0.36 2.88 -2.02
C2 -1.40 -2.91 2.47
C3 -1.00 -0.60 1.70
H4 1.72 0.00 -2.99
H5 1.66 -0.89 -1.48
H6 -0.89 1.46 -2.93
H7 1.52 2.64 -0.29
H8 2.52 2.06 -1.63
C9 -0.03 1.95 -2.48
H10 0.68 2.18 -3.28
C11 1.09 -0.25 -2.14
H12 0.23 -0.81 -2.52
C13 -0.42 0.70 -0.38
H14 0.41 -1.86 2.79
H15 -2.48 -2.78 2.42
H16 2.39 1.10 -0.16
F17 -0.98 -3.42 1.28
F18 -1.12 -3.84 3.42
O19 -0.84 1.92 0.22
H20 0.90 0.20 1.27
C21 0.63 1.04 -1.45
C22 0.07 -0.25 0.71
H23 0.44 -1.19 0.30
H24 -1.26 0.23 -0.89
H25 -1.61 1.70 0.75
H26 -0.98 -1.26 3.73
C27 1.84 1.75 -0.84
O28 -2.11 -0.12 1.68
C29 -0.65 -1.63 2.76

SMILES: CC(C)(C)[C@H](O)CC(=O)CC(F)F